Conformers, calculated (gas phase, atoms numbered as in the SMILES, hydrogens last, ±0.1 kcal/mol):

**CN(c1ccc(OC(F)(F)F)cc1)C1CCCCC1**

conformer	shape	ΔE (kcal/mol)
1	C1-N2-C3-C4 -174°; C5-C6-O7-C8 -93°; C6-O7-C8-F9 -180°; C1-N2-C14-C15 -58°; N2 on C14 equatorial	0.00
2	C1-N2-C3-C4 -14°; C5-C6-O7-C8 -92°; C6-O7-C8-F9 61°; C1-N2-C14-C15 -78°; N2 on C14 equatorial	0.36
3	C1-N2-C3-C4 -3°; C5-C6-O7-C8 -43°; C6-O7-C8-F9 -166°; C1-N2-C14-C15 -72°; N2 on C14 equatorial	1.03
4	C1-N2-C3-C4 -4°; C5-C6-O7-C8 2°; C6-O7-C8-F9 -62°; C1-N2-C14-C15 -70°; N2 on C14 equatorial	1.05
5	C1-N2-C3-C4 -174°; C5-C6-O7-C8 2°; C6-O7-C8-F9 -62°; C1-N2-C14-C15 -57°; N2 on C14 equatorial	1.17

**CN(c1ccc(OCC(C)(C)C)c(NO)c1)c1nncc(O)n1**

conformer	shape	ΔE (kcal/mol)
1	C1-N2-C3-C4 -66°; C5-C6-O7-C8 -1°; C6-O7-C8-C9 -180°; O7-C8-C9-C10 -60°; C6-C13-N14-O15 -152°	0.00
2	C1-N2-C3-C4 59°; C5-C6-O7-C8 -1°; C6-O7-C8-C9 180°; O7-C8-C9-C10 180°; C6-C13-N14-O15 -153°	0.03
3	C1-N2-C3-C4 123°; C5-C6-O7-C8 0°; C6-O7-C8-C9 180°; O7-C8-C9-C10 -60°; C6-C13-N14-O15 -153°	0.11
4	C1-N2-C3-C4 128°; C5-C6-O7-C8 0°; C6-O7-C8-C9 -179°; O7-C8-C9-C10 -179°; C6-C13-N14-O15 -153°	1.03
5	C1-N2-C3-C4 -128°; C5-C6-O7-C8 -3°; C6-O7-C8-C9 180°; O7-C8-C9-C10 180°; C6-C13-N14-O15 -154°	1.12

**CN(c1ccc(S(C)(=O)=O)cc1)C1C[C@H]2CCC[C@@H]2C1**

conformer	shape	ΔE (kcal/mol)
1	C1-N2-C3-C4 -19°; C5-C6-S7-C8 -93°; C1-N2-C13-C14 -74°	0.00
2	C1-N2-C3-C4 -19°; C5-C6-S7-C8 90°; C1-N2-C13-C14 -73°	0.06
3	C1-N2-C3-C4 -15°; C5-C6-S7-C8 90°; C1-N2-C13-C14 -76°	0.13
4	C1-N2-C3-C4 20°; C5-C6-S7-C8 90°; C1-N2-C13-C14 68°	0.56

**CN(c1ccc(S(C)(=O)=O)cc1)[C@H]1C[C@@H]2CCC[C@@H]2C1**

conformer	shape	ΔE (kcal/mol)
1	C1-N2-C3-C4 -161°; C5-C6-S7-C8 -90°; C1-N2-C13-C14 -47°	0.00
2	C1-N2-C3-C4 -164°; C5-C6-S7-C8 -87°; C1-N2-C13-C14 -45°	0.01
3	C1-N2-C3-C4 -7°; C5-C6-S7-C8 -90°; C1-N2-C13-C14 -73°	0.11
4	C1-N2-C3-C4 -62°; C5-C6-S7-C8 -90°; C1-N2-C13-C14 48°	1.85